# Skateboard cut from potassium bromide, K31Br31, calculated

Root-mean-square spreads of the atoms along three axes (Å): as cut 6.3 × 5.6 × 2.5, relaxed 4.8 × 3.6 × 3.0

Energy released: 11.6 eV, ±2%